## Electron affinities of radicals, computed (gas phase, 298.15 K, ±0.5 kcal/mol)

radical: anion, electron affinity (kcal/mol)
[CH2]S(=O)(=O)c1cnsc1: [CH2-]S(=O)(=O)c1cnsc1, 60.9